**Calculated bond lengths and angles (gas phase, atoms numbered as in the SMILES, hydrogens last)**

C1CC[C@@H]2[C@@H](C1)CC[C@H]1CCCSC[C@H]12

| bond | length (Å) |
| --- | --- |
| C1-C2 | 1.523 |
| C2-C3 | 1.525 |
| C3-C4 | 1.530 |
| C4-C5 | 1.534 |
| C5-C6 | 1.525 |
| C5-C7 | 1.523 |
| C7-C8 | 1.523 |
| C8-C9 | 1.530 |
| C9-C10 | 1.533 |
| C10-C11 | 1.534 |
| C11-C12 | 1.521 |
| C12-S13 | 1.830 |
| S13-C14 | 1.807 |
| C14-C15 | 1.533 |
| C6-C1 | 1.523 |
| C15-C9 | 1.535 |
| C15-C4 | 1.537 |

| angle | value (degrees) |
| --- | --- |
| C2-C1-C6 | 110.5 |
| C1-C2-C3 | 111.3 |
| C2-C3-C4 | 112.0 |
| C3-C4-C5 | 109.9 |
| C3-C4-C15 | 112.6 |
| C5-C4-C15 | 110.7 |
| C4-C5-C6 | 111.2 |
| C4-C5-C7 | 111.4 |
| C6-C5-C7 | 111.5 |
| C5-C6-C1 | 111.9 |
| C5-C7-C8 | 111.4 |
| C7-C8-C9 | 112.4 |
| C8-C9-C10 | 110.7 |
| C8-C9-C15 | 109.4 |

C1CC[C@@H]2[C@H](C1)CC[C@@H]1CCCSC[C@H]12

| bond | length (Å) |
| --- | --- |
| C1-C2 | 1.525 |
| C2-C3 | 1.525 |
| C3-C4 | 1.532 |
| C4-C5 | 1.541 |
| C5-C6 | 1.531 |
| C5-C7 | 1.526 |
| C7-C8 | 1.524 |
| C8-C9 | 1.527 |
| C9-C10 | 1.536 |
| C10-C11 | 1.530 |
| C11-C12 | 1.522 |
| C12-S13 | 1.810 |
| S13-C14 | 1.810 |
| C14-C15 | 1.530 |
| C6-C1 | 1.525 |
| C15-C9 | 1.537 |
| C15-C4 | 1.541 |

| angle | value (degrees) |
| --- | --- |
| C2-C1-C6 | 111.2 |
| C1-C2-C3 | 110.3 |
| C2-C3-C4 | 112.5 |
| C3-C4-C5 | 108.7 |
| C3-C4-C15 | 115.2 |
| C5-C4-C15 | 110.6 |
| C4-C5-C6 | 111.5 |
| C4-C5-C7 | 111.4 |
| C6-C5-C7 | 112.0 |
| C5-C6-C1 | 112.0 |
| C5-C7-C8 | 112.6 |
| C7-C8-C9 | 111.0 |
| C8-C9-C10 | 111.6 |
| C8-C9-C15 | 109.3 |

CC(=O)NCNOC(C)=O

| bond | length (Å) |
| --- | --- |
| C1-C2 | 1.507 |
| C2=O3 | 1.218 |
| C2-N4 | 1.367 |
| N4-C5 | 1.433 |
| C5-N6 | 1.464 |
| N6-O7 | 1.436 |
| O7-C8 | 1.361 |
| C8-C9 | 1.493 |
| C8=O10 | 1.203 |

| angle | value (degrees) |
| --- | --- |
| C1-C2-O3 | 122.1 |
| C1-C2-N4 | 115.1 |
| O3-C2-N4 | 122.8 |
| C2-N4-C5 | 121.2 |
| N4-C5-N6 | 110.9 |
| C5-N6-O7 | 106.8 |
| N6-O7-C8 | 113.8 |
| O7-C8-C9 | 110.4 |
| O7-C8-O10 | 122.8 |
| C9-C8-O10 | 126.8 |

CC(=O)OC[C@@H](C)OC(=O)COc1ccccc1

| bond | length (Å) |
| --- | --- |
| C1-C2 | 1.497 |
| C2=O3 | 1.204 |
| C2-O4 | 1.348 |
| O4-C5 | 1.429 |
| C5-C6 | 1.511 |
| C6-C7 | 1.510 |
| C6-O8 | 1.447 |
| O8-C9 | 1.332 |
| C9=O10 | 1.205 |
| C9-C11 | 1.519 |
| C11-O12 | 1.404 |
| O12-C13 | 1.366 |
| C13:C14 | 1.392 |
| C14:C15 | 1.396 |
| C15:C16 | 1.386 |
| C16:C17 | 1.395 |
| C17:C18 | 1.385 |
| C18:C13 | 1.395 |

| angle | value (degrees) |
| --- | --- |
| C1-C2-O3 | 126.1 |
| C1-C2-O4 | 110.6 |
| O3-C2-O4 | 123.3 |
| C2-O4-C5 | 115.4 |
| O4-C5-C6 | 107.9 |
| C5-C6-C7 | 114.1 |
| C5-C6-O8 | 108.7 |
| C7-C6-O8 | 106.5 |
| C6-O8-C9 | 116.1 |
| O8-C9-O10 | 125.4 |
| O8-C9-C11 | 112.1 |
| O10-C9-C11 | 122.5 |
| C9-C11-O12 | 114.8 |
| C11-O12-C13 | 117.0 |